Conformers (calculated, gas phase, atoms numbered as in the SMILES, hydrogens last, machine-learned potential, ±0.4 kJ/mol):

**CC(=O)O[C@@H]1C=C[C@@H](Oc2ccccc2)C=C1**

| conformer | shape | energy above the lowest (kJ/mol) |
| --- | --- | --- |
| 1 | C1-C2-O4-C5 -179°; C2-O4-C5-C6 -157°; C7-C8-O9-C10 -78°; C8-O9-C10-C11 -180° | 0.00 |
| 2 | C1-C2-O4-C5 -180°; C2-O4-C5-C6 -79°; C7-C8-O9-C10 -158°; C8-O9-C10-C11 -1° | 0.05 |
| 3 | C1-C2-O4-C5 -180°; C2-O4-C5-C6 -80°; C7-C8-O9-C10 -158°; C8-O9-C10-C11 -1° | 0.08 |
| 4 | C1-C2-O4-C5 -179°; C2-O4-C5-C6 -157°; C7-C8-O9-C10 -160°; C8-O9-C10-C11 3° | 0.15 |
| 5 | C1-C2-O4-C5 180°; C2-O4-C5-C6 -156°; C7-C8-O9-C10 64°; C8-O9-C10-C11 -177° | 4.21 |

**O[C@H](Cc1ccccc1)CC(F)(F)F**

| conformer | shape | energy above the lowest (kJ/mol) |
| --- | --- | --- |
| 1 | H15-O1-C2-C3 179°; O1-C2-C3-C4 173°; C2-C3-C4-C5 107°; O1-C2-C10-C11 -74°; C2-C10-C11-F12 58° | 0.00 |
| 2 | H15-O1-C2-C3 -53°; O1-C2-C3-C4 60°; C2-C3-C4-C5 -97°; O1-C2-C10-C11 -170°; C2-C10-C11-F12 51° | 0.51 |
| 3 | H15-O1-C2-C3 54°; O1-C2-C3-C4 -60°; C2-C3-C4-C5 -93°; O1-C2-C10-C11 -164°; C2-C10-C11-F12 52° | 2.05 |
| 4 | H15-O1-C2-C3 -58°; O1-C2-C3-C4 60°; C2-C3-C4-C5 81°; O1-C2-C10-C11 -71°; C2-C10-C11-F12 -54° | 2.83 |
| 5 | H15-O1-C2-C3 64°; O1-C2-C3-C4 -63°; C2-C3-C4-C5 -94°; O1-C2-C10-C11 -60°; C2-C10-C11-F12 -50° | 5.86 |

**CN(C)[C@]12CC[C@H](CCO)S[C@H]1NC[C@]2(F)P(C)C**

| conformer | shape | energy above the lowest (kJ/mol) |
| --- | --- | --- |
| 1 | C1-N2-C4-C5 95°; C6-C7-C8-C9 64°; C7-C8-C9-O10 55°; C8-C9-O10-H35 61°; C14-C15-P17-C18 62°; N2 on C4 axial; C15 on C4 equatorial; C8 on C7 equatorial; N13 on C12 axial | 0.00 |
| 2 | C1-N2-C4-C5 92°; C6-C7-C8-C9 -50°; C7-C8-C9-O10 -69°; C8-C9-O10-H35 52°; C14-C15-P17-C18 -52°; N2 on C4 axial; C15 on C4 equatorial; C8 on C7 equatorial; N13 on C12 axial | 1.78 |
| 3 | C1-N2-C4-C5 -39°; C6-C7-C8-C9 -57°; C7-C8-C9-O10 74°; C8-C9-O10-H35 65°; C14-C15-P17-C18 62°; N2 on C4 axial; C15 on C4 equatorial; C8 on C7 equatorial; N13 on C12 axial | 4.45 |
| 4 | C1-N2-C4-C5 91°; C6-C7-C8-C9 -59°; C7-C8-C9-O10 -177°; C8-C9-O10-H35 -63°; C14-C15-P17-C18 -52°; N2 on C4 axial; C15 on C4 equatorial; C8 on C7 equatorial; N13 on C12 axial | 8.15 |
| 5 | C1-N2-C4-C5 152°; C6-C7-C8-C9 169°; C7-C8-C9-O10 -62°; C8-C9-O10-H35 -65°; C14-C15-P17-C18 -42°; N2 on C4 axial; C15 on C4 equatorial; C8 on C7 equatorial; N13 on C12 axial | 11.17 |